Calculated conformers (gas phase, atoms numbered as in the SMILES, hydrogens last, ±0.4 kJ/mol)

CCc1nnc2c(n1)CCCCC2:

| conformer | shape | ΔE (kJ/mol) |
| --- | --- | --- |
| 1 | C1-C2-C3-N4 -105° | 0.0 |
| 2 | C1-C2-C3-N4 106° | 0.0 |
| 3 | C1-C2-C3-N4 -105° | 12.3 |
| 4 | C1-C2-C3-N4 -110° | 14.0 |
| 5 | C1-C2-C3-N4 -113° | 14.2 |

CCc1nncc(C(=O)Nc2c(OCSC)oc(F)c2C#N)c1N:

| conformer | shape | ΔE (kJ/mol) |
| --- | --- | --- |
| 1 | C1-C2-C3-N4 -99°; C6-C7-C8-O9 168°; C7-C8-N10-C11 178°; C8-N10-C11-C12 -131°; C11-C12-O13-C14 -90°; hydrogen bond N24-H···O9 1.92 Å | 0.0 |
| 2 | C1-C2-C3-N4 -1°; C6-C7-C8-O9 -150°; C7-C8-N10-C11 27°; C8-N10-C11-C12 -143°; C11-C12-O13-C14 129°; hydrogen bond N24-H···O9 2.01 Å | 9.5 |
| 3 | C1-C2-C3-N4 -101°; C6-C7-C8-O9 -169°; C7-C8-N10-C11 175°; C8-N10-C11-C12 -121°; C11-C12-O13-C14 19°; hydrogen bond N24-H···O9 1.91 Å | 17.0 |
| 4 | C1-C2-C3-N4 2°; C6-C7-C8-O9 147°; C7-C8-N10-C11 -30°; C8-N10-C11-C12 -41°; C11-C12-O13-C14 -67°; hydrogen bond N24-H···O9 2.02 Å | 18.4 |
| 5 | C1-C2-C3-N4 -99°; C6-C7-C8-O9 165°; C7-C8-N10-C11 -176°; C8-N10-C11-C12 -122°; C11-C12-O13-C14 103°; hydrogen bond N24-H···O9 1.93 Å | 19.0 |